# Computed geometry (gas phase, Å, at the energy minimum)

22
C6H10ClN2O2P
C -2.84 0.89 -1.35
Cl 0.02 -2.55 1.22
H -1.49 2.33 0.73
H 1.78 0.37 -0.19
H 2.71 -1.87 1.76
C 3.36 -1.34 -1.44
C 0.30 -1.00 0.56
H -3.55 1.67 -1.65
N 2.55 -1.67 -0.36
P -3.12 0.52 0.42
O 4.57 -1.30 -1.39
C 2.88 -1.18 0.96
H -3.05 0.00 -1.94
H 2.79 -1.18 -2.36
N -0.60 -0.12 0.35
C -2.47 2.07 1.13
H -1.83 1.24 -1.54
H -3.18 2.87 0.91
H 3.75 -0.54 1.03
C 1.70 -0.64 0.21
H -2.40 1.97 2.22
O -1.87 -0.55 0.73
SMILES: CP(C)O/N=C(\Cl)[C@H]1CN1C=O

33
C10H17N2O3P
O 0.09 -2.09 1.71
N -0.45 -0.12 -1.87
O 2.07 -1.25 2.00
C 0.30 0.87 3.11
H 1.39 -2.79 -2.63
H -1.80 0.78 1.40
H -2.36 -1.88 -2.26
C 0.32 0.24 1.72
C 0.47 2.37 2.82
H -0.04 -2.69 -1.58
P -0.48 -1.82 -3.83
H 1.53 3.33 1.14
O -0.13 -0.30 -3.24
H -0.61 0.63 3.66
C -0.03 1.01 -1.47
H 1.16 0.51 3.68
C -0.94 0.39 0.86
H -2.85 -1.36 -3.89
H 0.50 1.68 -2.14
H -1.22 -0.53 0.35
H 0.78 2.93 3.69
N 0.87 -1.15 1.81
H 1.93 0.77 0.25
C 1.50 2.39 1.69
H -0.48 2.79 2.47
H 2.50 2.21 2.10
C 1.11 1.21 0.80
C -2.22 -2.04 -3.33
C 0.31 -2.90 -2.59
H -0.58 2.42 0.02
H 0.07 -3.94 -2.84
C -0.20 1.40 -0.04
H -2.52 -3.06 -3.58
SMILES: CP(C)O/N=C/[C@H]1C[C@]2([N+](=O)[O-])CCC[C@H]12

33
C10H17N2O3P
H -1.71 -0.44 2.33
H 4.23 -1.06 -1.57
C 1.66 0.37 -0.12
H -0.02 1.85 -2.23
H 3.74 0.88 -0.26
H 1.35 2.54 -0.29
H 3.23 -2.10 -0.57
O 0.84 -0.43 1.89
H -4.52 1.05 2.65
H 2.43 -0.94 -3.11
C -4.04 1.08 1.67
P -3.82 -0.63 1.09
C 1.45 0.29 -1.61
C 0.77 1.64 -0.12
C -2.51 -1.16 2.25
C -1.13 0.33 -1.30
H 3.43 -0.32 1.01
O 0.51 -1.70 0.18
H -2.97 -1.31 3.23
N 0.92 -0.68 0.70
H -4.70 1.62 0.99
C 0.13 1.11 -1.45
C 3.14 0.01 0.01
H 2.14 1.07 -1.96
H 1.41 -1.86 -2.00
C 3.27 -1.13 -1.06
H -1.48 -0.28 -2.13
H -2.10 -2.12 1.92
O -2.96 -0.41 -0.33
H -3.09 1.61 1.75
C 2.07 -1.01 -2.09
N -1.80 0.39 -0.22
H 0.11 1.76 0.74
SMILES: CP(C)O/N=C/[C@H]1C[C@]2([N+](=O)[O-])CCC[C@@H]12

33
C10H17N2O3P
H 0.05 1.66 0.39
C 0.67 0.08 -1.09
H 1.76 -0.03 3.10
H 0.92 1.02 -3.00
H -4.53 -0.28 0.82
H 2.67 0.26 0.94
H -3.53 -2.84 1.68
H -2.23 -2.49 0.52
C -3.50 0.05 0.72
H -3.12 -0.27 -0.25
H -3.48 1.13 0.78
H 2.04 -1.57 -0.54
H 1.37 2.95 -1.19
O -1.04 -0.20 1.57
C 1.21 -1.00 -0.14
H 3.40 0.67 -1.25
H -1.85 -2.97 2.19
C 0.94 1.19 -0.03
O -1.38 0.92 -1.76
O -1.19 -1.23 -1.60
H 3.15 1.88 -2.50
C -2.54 -2.41 1.56
H 1.87 -0.46 -2.83
H 0.44 -1.67 0.21
P -2.57 -0.67 2.11
N -0.75 -0.09 -1.50
C 2.64 1.30 -1.73
C 1.92 2.16 -0.69
H 2.59 2.62 0.03
N -0.14 -0.20 2.65
C 1.52 0.43 -2.31
C 1.07 -0.04 2.27
C 1.60 0.11 0.88
SMILES: CP(C)O/N=C\[C@H]1C[C@]2([N+](=O)[O-])CCC[C@H]12

34
C9H18ClN2O2PS
H 0.74 0.14 -1.02
H 2.00 0.16 -2.27
P -3.16 0.50 1.32
N -0.96 1.88 1.59
H 0.88 2.67 1.78
S -0.27 -3.06 -3.66
N 1.04 0.60 1.55
C 0.32 1.75 1.63
H 2.84 -3.71 -1.74
H -3.23 1.54 -0.87
O -1.51 0.57 1.37
Cl -0.28 -2.25 -0.40
H 3.70 0.79 -0.58
H 2.86 -0.34 1.41
H -3.18 2.34 2.93
H 1.17 -4.46 -1.56
C -3.58 1.82 0.13
H 0.49 -0.21 1.30
H 2.35 1.93 -0.57
C -3.63 1.35 2.86
H -0.89 -1.88 -3.56
H 2.95 1.38 1.74
H 1.94 -2.06 -3.36
C 1.20 -2.60 -2.79
H -3.13 2.77 0.41
C 2.43 0.62 1.15
O 2.15 -1.36 -0.88
H -4.72 1.44 2.89
C 1.81 -0.01 -1.21
C 1.77 -3.59 -1.77
C 2.64 0.90 -0.34
H -3.32 0.75 3.71
H -4.66 1.93 0.10
C 1.24 -2.29 -1.32
SMILES: CP(C)O/N=C\NCCCO[C@]1(Cl)C[C@H]1S

27
C7H11N6O2P
N 0.93 0.49 0.46
C 0.60 -0.18 -1.85
H -2.06 -2.37 -0.35
H -3.61 0.54 -2.39
N -0.57 -0.60 -1.60
H -3.01 -0.06 -0.82
H 1.04 -0.23 -2.85
C 1.73 1.03 1.36
H -1.90 -3.70 -1.53
H 3.59 2.13 2.83
C 1.42 0.40 -0.78
C 1.20 1.15 2.76
H -0.47 0.72 3.83
N 2.64 0.80 -1.16
C -2.51 -2.85 -1.22
C -3.54 -0.33 -1.74
H -4.55 -0.65 -1.49
O -1.15 -1.10 -2.79
H -3.50 -3.23 -0.95
C 3.03 1.47 1.00
H -0.53 0.29 2.13
N 3.88 2.02 1.88
N 3.45 1.34 -0.27
P -2.71 -1.69 -2.62
H 4.78 2.31 1.54
N -0.05 0.68 2.92
O 1.87 1.64 3.66
SMILES: CP(C)O/N=C/c1nnc(N)c(C(N)=O)n1